Conformers of C#CC[C@@H]1CCC=C1C(C)(C)C (computed, gas phase, atoms numbered as in the SMILES, hydrogens last, machine-learned potential, ±0.004 eV)

| conformer | shape | ΔE (eV) |
| --- | --- | --- |
| 1 | C2-C3-C4-C5 -69°; C7-C8-C9-C10 107° | 0.000 |
| 2 | C2-C3-C4-C5 61°; C7-C8-C9-C10 26° | 0.021 |
| 3 | C2-C3-C4-C5 -64°; C7-C8-C9-C10 151° | 0.027 |
| 4 | C2-C3-C4-C5 -156°; C7-C8-C9-C10 0° | 0.082 |